# Bond dissociation enthalpy by substituent, computed (isolated molecules, 298.15 K, ±0.6 kcal/mol)

substituent: molecule, product, bond dissociation enthalpy (kcal/mol)
phenyl: CN(C)CC(O)Cc1ccccc1, [CH2]N(C)C + O[CH]Cc1ccccc1, 80.5
mercapto: CN(C)CC(O)CS, [CH2]N(C)C + O[CH]CS, 79.1
acetoxy: CC(=O)OCC(O)CN(C)C, CC(=O)OC[CH]O + [CH2]N(C)C, 75.3
methoxy: COCC(O)CN(C)C, COC[CH]O + [CH2]N(C)C, 79.0
acetyl: CC(=O)CC(O)CN(C)C, CC(=O)C[CH]O + [CH2]N(C)C, 78.2
isopropyl: CC(C)CC(O)CN(C)C, CC(C)C[CH]O + [CH2]N(C)C, 80.8
nitro: CN(C)CC(O)C[N+](=O)[O-], [CH2]N(C)C + O=[N+]([O-])C[CH]O, 78.3
aminomethyl: CN(C)CC(O)CCN, [CH2]N(C)C + NCC[CH]O, 76.4
H: CC(O)CN(C)C, C[CH]O + [CH2]N(C)C, 80.6
methylthio: CSCC(O)CN(C)C, CSC[CH]O + [CH2]N(C)C, 77.6
vinyl: C=CCC(O)CN(C)C, C=CC[CH]O + [CH2]N(C)C, 79.7
cyano: CN(C)CC(O)CC#N, [CH2]N(C)C + N#CC[CH]O, 82.3

methoxy: COC1CCCCO1, COC1CCC[CH]O1 + [H], 96.8
acetoxy: CC(=O)OC1CCCCO1, CC(=O)OC1CCC[CH]O1 + [H], 97.4
cyclopropyl: C1CCC(C2CC2)OC1, [CH]1CCCC(C2CC2)O1 + [H], 95.9
cyano: N#CC1CCCCO1, N#CC1CCC[CH]O1 + [H], 97.9
methyl: CC1CCCCO1, CC1CCC[CH]O1 + [H], 96.0
acetamido: CC(=O)NC1CCCCO1, CC(=O)NC1CCC[CH]O1 + [H], 96.7
dimethylamino: CN(C)C1CCCCO1, CN(C)C1CCC[CH]O1 + [H], 95.7
hydroxymethyl: OCC1CCCCO1, OCC1CCC[CH]O1 + [H], 96.5
isopropyl: CC(C)C1CCCCO1, CC(C)C1CCC[CH]O1 + [H], 96.1
H: C1CCOCC1, [CH]1CCCCO1 + [H], 96.0
hydroxy: OC1CCCCO1, OC1CCC[CH]O1 + [H], 96.7
methylthio: CSC1CCCCO1, CSC1CCC[CH]O1 + [H], 96.8

aminomethyl: C=Cc1c[nH]c2cc(CN)ccc12, C=Cc1[c][nH]c2cc(CN)ccc12 + [H], 119.2
formyl: C=Cc1c[nH]c2cc(C=O)ccc12, C=Cc1[c][nH]c2cc(C=O)ccc12 + [H], 119.0
hydroxy: C=Cc1c[nH]c2cc(O)ccc12, C=Cc1[c][nH]c2cc(O)ccc12 + [H], 119.4
methoxycarbonyl: C=Cc1c[nH]c2cc(C(=O)OC)ccc12, C=Cc1[c][nH]c2cc(C(=O)OC)ccc12 + [H], 119.4
hydroxymethyl: C=Cc1c[nH]c2cc(CO)ccc12, C=Cc1[c][nH]c2cc(CO)ccc12 + [H], 119.3
ethynyl: C#Cc1ccc2c(C=C)c[nH]c2c1, C#Cc1ccc2c(C=C)[c][nH]c2c1 + [H], 119.4
cyano: C=Cc1c[nH]c2cc(C#N)ccc12, C=Cc1[c][nH]c2cc(C#N)ccc12 + [H], 119.7
benzyl: C=Cc1c[nH]c2cc(Cc3ccccc3)ccc12, C=Cc1[c][nH]c2cc(Cc3ccccc3)ccc12 + [H], 119.3
acetyl: C=Cc1c[nH]c2cc(C(C)=O)ccc12, C=Cc1[c][nH]c2cc(C(C)=O)ccc12 + [H], 119.3
mercapto: C=Cc1c[nH]c2cc(S)ccc12, C=Cc1[c][nH]c2cc(S)ccc12 + [H], 119.5
methylthio: C=Cc1c[nH]c2cc(SC)ccc12, C=Cc1[c][nH]c2cc(SC)ccc12 + [H], 119.4
vinyl: C=Cc1ccc2c(C=C)c[nH]c2c1, C=Cc1ccc2c(C=C)[c][nH]c2c1 + [H], 119.4